**Conformers, calculated (isolated molecules, atoms numbered as in the SMILES, hydrogens last, machine-learned potential, ±0.1 kcal/mol)**

NC(=O)c1c[nH]c2cc(-c3ccccc3)ccc12:

conformer: shape, ΔE (kcal/mol)
1: H19-N1-C2-O3 -12°; N1-C2-C4-C5 -165°; C8-C9-C10-C11 -141°, 0.00
2: H19-N1-C2-O3 11°; N1-C2-C4-C5 163°; C8-C9-C10-C11 39°, 0.01
3: H19-N1-C2-O3 155°; N1-C2-C4-C5 -12°; C8-C9-C10-C11 39°, 0.45

NC(=O)c1c[nH]c2cc(C(=O)O)ccc12:

1: H16-N1-C2-O3 11°; N1-C2-C4-C5 163°; C8-C9-C10-O11 -1°; C9-C10-O12-H21 -180°, 0.00
2: H16-N1-C2-O3 -155°; N1-C2-C4-C5 14°; C8-C9-C10-O11 -1°; C9-C10-O12-H21 -180°, 0.33
3: H16-N1-C2-O3 156°; N1-C2-C4-C5 -13°; C8-C9-C10-O11 16°; C9-C10-O12-H21 6°, 5.75
4: H16-N1-C2-O3 -11°; N1-C2-C4-C5 -161°; C8-C9-C10-O11 21°; C9-C10-O12-H21 7°, 5.96